Calculated positions (Å), molecules relaxed and distorted. Atoms in the order of the SMILES, hydrogens last

C=CC[C@@H]1O[C@@H]1c1ccc([N+](=O)[O-])cc1:

66.9 kcal/mol higher:
atom,x (Å),y (Å),z (Å)
C1,2.014,2.142,-0.581
C2,2.639,0.870,-0.896
C3,1.969,-0.348,-1.388
C4,2.160,-1.402,-0.373
O5,1.431,-2.620,-0.553
C6,1.066,-1.681,0.594
C7,-0.195,-0.983,0.485
C8,-1.126,-1.132,-0.408
C9,-2.400,-0.342,-0.460
C10,-2.524,0.438,0.537
N11,-3.807,1.190,0.600
O12,-4.483,1.095,-0.363
O13,-3.973,2.070,1.545
C14,-1.651,0.711,1.649
C15,-0.488,-0.077,1.602
H16,0.835,2.077,-0.760
H17,2.390,2.989,-0.206
H18,3.666,0.908,-0.704
H19,2.549,-0.597,-2.396
H20,1.050,-0.155,-1.639
H21,3.140,-1.662,-0.049
H22,1.388,-2.108,1.482
H23,-0.941,-1.817,-1.293
H24,-3.040,-0.534,-1.278
H25,-1.922,1.375,2.458
H26,0.307,0.055,2.368

Relaxed:
atom,x (Å),y (Å),z (Å)
C1,1.942,2.033,-0.619
C2,2.653,0.943,-0.901
C3,2.055,-0.329,-1.425
C4,2.162,-1.420,-0.396
O5,1.333,-2.573,-0.561
C6,1.080,-1.719,0.556
C7,-0.203,-0.970,0.560
C8,-1.140,-1.144,-0.456
C9,-2.329,-0.426,-0.445
C10,-2.557,0.462,0.593
N11,-3.810,1.226,0.608
O12,-4.598,1.041,-0.308
O13,-3.990,2.001,1.536
C14,-1.647,0.649,1.623
C15,-0.468,-0.079,1.600
H16,0.871,2.059,-0.778
H17,2.408,2.925,-0.228
H18,3.723,0.947,-0.727
H19,2.579,-0.654,-2.327
H20,1.011,-0.171,-1.688
H21,3.171,-1.657,-0.071
H22,1.366,-2.145,1.512
H23,-0.931,-1.849,-1.247
H24,-3.070,-0.545,-1.219
H25,-1.870,1.348,2.413
H26,0.257,0.053,2.393

C=C[C@@H](N/C=C\C(C)C)C1CC1:

75.7 kcal/mol higher:
atom,x (Å),y (Å),z (Å)
C1,-3.721,0.968,-0.046
C2,-2.723,0.870,0.911
C3,-1.181,1.269,0.528
N4,-0.445,0.135,0.900
C5,-0.549,-1.106,0.327
C6,0.505,-1.937,-0.006
C7,1.972,-1.605,0.257
C8,2.726,-2.412,-0.810
C9,2.371,-2.002,1.615
C10,-1.049,1.594,-0.827
C11,0.151,2.391,-1.171
C12,-1.228,3.022,-1.324
H13,-3.523,1.353,-1.074
H14,-4.645,0.685,0.307
H15,-2.903,0.400,1.801
H16,-1.108,2.240,1.218
H17,0.665,0.505,1.054
H18,-1.529,-1.476,0.185
H19,0.100,-2.888,-0.328
H20,2.053,-0.602,0.043
H21,2.466,-2.251,-1.693
H22,2.464,-3.443,-0.599
H23,3.863,-2.264,-0.646
H24,3.431,-1.740,1.841
H25,2.330,-3.152,1.757
H26,1.770,-1.481,2.452
H27,-1.190,0.783,-1.640
H28,0.700,2.351,-2.059
H29,0.848,2.781,-0.297
H30,-1.470,3.691,-0.593
H31,-1.586,3.183,-2.287

Relaxed:
atom,x (Å),y (Å),z (Å)
C1,-3.689,0.966,-0.035
C2,-2.680,0.838,0.826
C3,-1.248,1.204,0.550
N4,-0.374,0.117,1.002
C5,-0.519,-1.116,0.363
C6,0.478,-1.950,0.038
C7,1.937,-1.663,0.252
C8,2.790,-2.412,-0.766
C9,2.371,-2.011,1.678
C10,-0.982,1.611,-0.877
C11,0.197,2.498,-1.153
C12,-1.203,3.035,-1.292
H13,-3.536,1.348,-1.034
H14,-4.696,0.695,0.248
H15,-2.865,0.451,1.821
H16,-1.006,2.061,1.189
H17,0.589,0.419,1.027
H18,-1.548,-1.396,0.176
H19,0.210,-2.917,-0.369
H20,2.106,-0.590,0.100
H21,2.498,-2.159,-1.784
H22,2.667,-3.489,-0.639
H23,3.847,-2.180,-0.642
H24,3.419,-1.755,1.843
H25,2.249,-3.080,1.856
H26,1.763,-1.481,2.412
H27,-1.189,0.845,-1.613
H28,0.767,2.326,-2.053
H29,0.779,2.836,-0.305
H30,-1.554,3.721,-0.534
H31,-1.574,3.229,-2.287

C[Si](C)(C)[C@@H]1C[C@@H]1c1ccco1:

Relaxed:
atom,x (Å),y (Å),z (Å)
C1,2.329,-0.706,-0.779
Si2,1.294,-0.111,0.656
C3,0.028,-1.409,1.107
C4,2.396,0.202,2.134
C5,0.507,1.519,0.208
C6,-0.776,2.017,0.839
C7,-0.755,1.690,-0.622
C8,-1.499,0.515,-1.096
C9,-2.691,-0.037,-0.755
C10,-2.858,-1.196,-1.579
C11,-1.754,-1.257,-2.363
O12,-0.914,-0.224,-2.086
H13,3.077,0.038,-1.059
H14,2.855,-1.629,-0.529
H15,1.701,-0.895,-1.650
H16,-0.660,-1.055,1.877
H17,-0.564,-1.728,0.249
H18,0.543,-2.286,1.506
H19,2.914,-0.711,2.433
H20,3.155,0.955,1.908
H21,1.820,0.555,2.989
H22,1.231,2.307,0.024
H23,-1.311,1.335,1.485
H24,-0.840,3.056,1.123
H25,-0.750,2.531,-1.303
H26,-3.364,0.336,-0.003
H27,-3.683,-1.885,-1.586
H28,-1.430,-1.935,-3.130

133.8 kcal/mol higher:
atom,x (Å),y (Å),z (Å)
C1,2.358,-0.648,-0.640
Si2,1.355,-0.030,0.711
C3,0.016,-1.408,1.220
C4,2.321,0.349,2.168
C5,0.515,1.438,0.259
C6,-0.777,1.925,0.834
C7,-0.849,1.708,-0.602
C8,-1.534,0.614,-1.050
C9,-2.720,0.005,-0.693
C10,-2.822,-1.062,-1.621
C11,-1.838,-1.141,-2.394
O12,-1.048,-0.177,-2.054
H13,3.140,-0.016,-1.058
H14,2.896,-1.658,-0.489
H15,1.604,-0.891,-1.746
H16,-0.655,-1.199,1.883
H17,-0.560,-1.785,0.379
H18,0.609,-2.371,1.537
H19,2.887,-0.712,2.440
H20,3.006,0.866,1.861
H21,1.840,0.571,3.098
H22,1.255,2.250,-0.087
H23,-1.305,1.233,1.497
H24,-0.856,3.119,1.047
H25,-0.623,2.461,-1.267
H26,-3.260,0.269,-0.002
H27,-3.666,-2.015,-1.477
H28,-1.409,-1.887,-3.153

C[C@H]1C=C[C@H](c2ccncc2)C=C1:

Relaxed:
atom,x (Å),y (Å),z (Å)
C1,-3.046,-2.269,0.448
C2,-1.720,-1.799,-0.162
C3,-1.880,-0.455,-0.804
C4,-1.190,0.631,-0.455
C5,-0.129,0.643,0.611
C6,1.181,1.162,0.054
C7,1.836,0.489,-0.974
C8,3.033,0.999,-1.460
N9,3.613,2.112,-0.998
C10,2.980,2.748,-0.011
C11,1.776,2.319,0.540
C12,0.060,-0.715,1.228
C13,-0.635,-1.796,0.871
H14,-3.827,-2.307,-0.311
H15,-2.941,-3.264,0.880
H16,-3.361,-1.584,1.233
H17,-1.450,-2.522,-0.941
H18,-2.626,-0.377,-1.586
H19,-1.373,1.571,-0.961
H20,-0.434,1.343,1.397
H21,1.418,-0.416,-1.391
H22,3.554,0.492,-2.261
H23,3.457,3.647,0.358
H24,1.313,2.886,1.337
H25,0.823,-0.795,1.993
H26,-0.431,-2.740,1.364

9.7 kcal/mol higher:
atom,x (Å),y (Å),z (Å)
C1,-3.035,-2.275,0.462
C2,-1.700,-1.801,-0.157
C3,-1.901,-0.440,-0.811
C4,-1.209,0.639,-0.434
C5,-0.123,0.650,0.626
C6,1.171,1.155,0.089
C7,1.873,0.424,-0.987
C8,3.025,0.965,-1.444
N9,3.598,2.123,-1.014
C10,2.998,2.735,-0.032
C11,1.764,2.311,0.527
C12,0.082,-0.746,1.233
C13,-0.649,-1.802,0.874
H14,-3.844,-2.306,-0.328
H15,-2.942,-3.244,0.838
H16,-3.352,-1.604,1.210
H17,-1.455,-2.534,-0.955
H18,-2.594,-0.366,-1.618
H19,-1.384,1.569,-0.958
H20,-0.441,1.352,1.394
H21,1.422,-0.432,-1.384
H22,3.553,0.517,-2.238
H23,3.489,3.660,0.378
H24,1.296,2.898,1.295
H25,0.840,-0.811,1.983
H26,-0.438,-2.767,1.361

O=C=C(CC1CCC1)C(=O)O:

22.8 kcal/mol higher:
atom,x (Å),y (Å),z (Å)
O1,-1.214,3.039,1.480
C2,-0.385,2.392,1.002
C3,0.564,1.624,0.485
C4,0.711,0.175,0.888
C5,0.115,-0.767,-0.137
C6,-1.418,-0.773,-0.324
C7,-1.341,-2.308,-0.493
C8,0.034,-2.271,0.210
C9,1.436,2.194,-0.531
O10,2.332,1.596,-1.073
O11,1.141,3.487,-0.810
H12,1.777,-0.024,1.011
H13,0.232,0.013,1.855
H14,0.613,-0.627,-1.098
H15,-1.967,-0.010,-1.380
H16,-1.921,-0.506,0.608
H17,-2.127,-2.908,-0.042
H18,-1.239,-2.582,-1.541
H19,0.822,-2.923,-0.160
H20,-0.071,-2.412,1.287
H21,1.776,3.769,-1.479

Relaxed:
atom,x (Å),y (Å),z (Å)
O1,-1.214,3.039,1.480
C2,-0.385,2.392,1.002
C3,0.564,1.624,0.485
C4,0.711,0.175,0.888
C5,0.115,-0.767,-0.137
C6,-1.418,-0.773,-0.324
C7,-1.341,-2.308,-0.493
C8,0.034,-2.271,0.210
C9,1.436,2.194,-0.531
O10,2.332,1.596,-1.073
O11,1.141,3.487,-0.810
H12,1.777,-0.024,1.011
H13,0.232,0.013,1.855
H14,0.613,-0.627,-1.098
H15,-1.840,-0.187,-1.136
H16,-1.921,-0.506,0.608
H17,-2.127,-2.908,-0.042
H18,-1.239,-2.582,-1.541
H19,0.822,-2.923,-0.160
H20,-0.071,-2.412,1.287
H21,1.776,3.769,-1.479